Geometry and vibrations of C#C[C@@H]1COC[C@H](CS[C@]2(S(C)(=O)=O)C[C@@H]2S(N)(=O)=O)C1, C12H19NO5S3, calculated (gas phase, Å, at the energy minimum)

40
C#C[C@@H]1COC[C@H](CS[C@]2(S(C)(=O)=O)C[C@@H]2S(N)(=O)=O)C1 C12H19NO5S3
H 2.6100 -2.6649 -0.9704
O 0.9215 -0.5097 4.3903
H -1.2490 -0.4570 -1.6910
H 1.3865 -1.7405 2.2581
C -0.2597 -0.2649 2.0845
H -0.8484 -1.9924 3.3539
C -0.2897 1.4905 -1.6120
C 1.2571 -1.3206 -2.1983
O -1.8081 -2.1874 -0.0050
C -0.8106 -1.6546 2.3272
C 0.6458 2.3132 -2.4896
H -1.4472 0.5277 -3.1364
C 0.3460 1.1782 -0.2547
C 1.4305 1.6967 3.1114
N -3.3751 -1.2732 1.7200
H -0.0120 -1.1667 -3.8182
H 0.0839 2.7112 -3.3447
H 1.0679 3.1507 -1.9362
S -2.1512 -2.2964 1.3768
H 0.7023 0.9612 -4.6386
H 0.9360 2.4456 2.5009
O -0.8838 1.1788 4.1803
H 1.8061 2.1392 4.0312
O 1.7390 1.5503 -2.9609
S 0.2419 0.4962 3.6224
H 2.2329 1.1982 2.5738
C -0.7348 0.2302 -2.3632
S -0.9998 0.8523 0.9212
H -4.1855 -1.7609 2.0695
H 0.5549 -1.6821 0.6059
H 0.9957 0.3082 -0.3094
H 2.1769 0.0509 -4.2350
C 1.2906 0.5246 -3.8212
C 0.4243 -0.4935 -3.0757
H 0.9302 2.0294 0.0960
O -2.4870 -3.5521 1.9626
H -3.5614 -0.6094 0.9835
C 1.9805 -2.0308 -1.5447
C 0.5175 -1.4878 1.6685
H -1.1745 2.1116 -1.4327

Harmonic vibrations (cm^-1): 19, 39, 48, 56, 68, 79, 96, 116, 128, 138, 174, 184, 190, 202, 208, 223, 227, 249, 278, 302, 312, 318, 367, 370, 379, 404, 416, 423, 454, 473, 483, 502, 535, 548, 558, 584, 592, 628, 642, 658, 727, 735, 767, 772, 812, 823, 848, 889, 895, 908, 915, 952, 961, 966, 972, 984, 986, 1002, 1032, 1082, 1090, 1106, 1108, 1114, 1144, 1153, 1159, 1184, 1188, 1191, 1241, 1242, 1259, 1286, 1294, 1331, 1343, 1344, 1348, 1371, 1376, 1383, 1399, 1402, 1412, 1422, 1455, 1466, 1469, 1488, 1494, 1498, 1511, 1577, 2167, 2981, 2987, 3010, 3035, 3046, 3054, 3062, 3097, 3102, 3124, 3136, 3143, 3166, 3181, 3191, 3249, 3456, 3546, 3669
Zero-point energy: 8.552 eV
Entropy at 298.15 K (vibrations below 60 cm^-1 counted as 60): 650.9 J/(mol K)
Rotational constants (GHz): 0.346, 0.188, 0.150